Reaction enthalpies from bond strengths (calculated, isolated molecules, 298.15 K, bond dissociation enthalpies in kJ/mol, from a machine-learned potential, ±2 kJ/mol)

Oc1ccc(O)c(O)c1 + chloromethane (CCl) -> methanol (CO) + Oc1ccc(O)c(Cl)c1
Broken: O-C in Oc1ccc(O)c(O)c1 472.1, C-Cl in chloromethane (CCl) 349.7
Formed: O-C in methanol (CO) 384.1, C-Cl in Oc1ccc(O)c(Cl)c1 412.5
ΔH = 821.8 - 796.6 = 25.2 kJ/mol